Conformers, calculated (isolated molecules, atoms numbered as in the SMILES, hydrogens last, ±0.4 kJ/mol):

C=C[C@@H]1CC[C@@](OC(F)(F)F)(C(=O)OCNN)[C@H](F)C1

conformer  shape                                                                                                                                                                            ΔE (kJ/mol)
1          C1-C2-C3-C4 -117°; C5-C6-O7-C8 179°; C6-O7-C8-F9 91°; C5-C6-C12-O13 95°; C6-C12-O14-C15 177°; C2 on C3 equatorial; O7 on C6 axial; C12 on C6 equatorial; F19 on C18 equatorial   0.00
2          C1-C2-C3-C4 -115°; C5-C6-O7-C8 -178°; C6-O7-C8-F9 -164°; C5-C6-C12-O13 116°; C6-C12-O14-C15 -176°; C2 on C3 axial; O7 on C6 equatorial; C12 on C6 axial; F19 on C18 axial        14.64
3          C1-C2-C3-C4 -16°; C5-C6-O7-C8 180°; C6-O7-C8-F9 -52°; C5-C6-C12-O13 -48°; C6-C12-O14-C15 177°; C2 on C3 axial; O7 on C6 equatorial; C12 on C6 axial; F19 on C18 axial            19.78
4          C1-C2-C3-C4 122°; C5-C6-O7-C8 179°; C6-O7-C8-F9 -152°; C5-C6-C12-O13 94°; C6-C12-O14-C15 178°; C2 on C3 equatorial; O7 on C6 axial; C12 on C6 equatorial; F19 on C18 equatorial  20.22
5          C1-C2-C3-C4 -114°; C5-C6-O7-C8 -177°; C6-O7-C8-F9 -41°; C5-C6-C12-O13 109°; C6-C12-O14-C15 -175°; C2 on C3 axial; O7 on C6 equatorial; C12 on C6 axial; F19 on C18 axial         24.73

C=C[C@@H]1CC[C@](OC(F)(F)F)(C(=O)OCNN)[C@@H](F)C1

conformer  shape                                                                                                                                                                         ΔE (kJ/mol)
1          C1-C2-C3-C4 121°; C5-C6-O7-C8 177°; C6-O7-C8-F9 166°; C5-C6-C12-O13 -122°; C6-C12-O14-C15 178°; C2 on C3 equatorial; O7 on C6 equatorial; C12 on C6 axial; F19 on C18 axial   0.00
2          C1-C2-C3-C4 0°; C5-C6-O7-C8 -55°; C6-O7-C8-F9 -42°; C5-C6-C12-O13 -180°; C6-C12-O14-C15 -177°; C2 on C3 equatorial; O7 on C6 equatorial; C12 on C6 axial; F19 on C18 axial    6.87
3          C1-C2-C3-C4 134°; C5-C6-O7-C8 -55°; C6-O7-C8-F9 -148°; C5-C6-C12-O13 136°; C6-C12-O14-C15 -174°; C2 on C3 axial; O7 on C6 axial; C12 on C6 equatorial; F19 on C18 equatorial  17.46
4          C1-C2-C3-C4 -122°; C5-C6-O7-C8 -179°; C6-O7-C8-F9 -90°; C5-C6-C12-O13 -95°; C6-C12-O14-C15 -177°                                                                              26.25

C=C[C@@H]1CC[C@@H](O[C@@H]2CCCCS2)CC[C@@H]2CC[C@@H](CO)N[C@]21C

conformer  shape                                                                                                                                                                                                  ΔE (kJ/mol)
1          C1-C2-C3-C4 2°; C5-C6-O7-C8 -152°; C6-O7-C8-C9 -163°; C18-C19-C20-O21 61°; C19-C20-O21-H55 166°; O7 on C8 axial; C15 on C16 equatorial; C20 on C19 equatorial; C24 on C23 axial; C3 on C23 equatorial  0.00
2          C1-C2-C3-C4 9°; C5-C6-O7-C8 -150°; C6-O7-C8-C9 -168°; C18-C19-C20-O21 -57°; C19-C20-O21-H55 -71°                                                                                                       8.80
3          C1-C2-C3-C4 31°; C5-C6-O7-C8 -163°; C6-O7-C8-C9 -171°; C18-C19-C20-O21 62°; C19-C20-O21-H55 37°; hydrogen bond O21-H···N22 2.22 Å                                                                      8.90
4          C1-C2-C3-C4 9°; C5-C6-O7-C8 -87°; C6-O7-C8-C9 -147°; C18-C19-C20-O21 64°; C19-C20-O21-H55 -76°                                                                                                         13.26
5          C1-C2-C3-C4 -120°; C5-C6-O7-C8 -71°; C6-O7-C8-C9 -76°; C18-C19-C20-O21 62°; C19-C20-O21-H55 36°; hydrogen bond O21-H···N22 2.22 Å                                                                      15.83